Calculated geometry and vibrations of COc1ccc([C@H]2C[N@]2NC(C)=O)cc1, C11H14N2O2 (isolated molecules, Å, at the energy minimum)

Harmonic vibrations (cm^-1): 26, 56, 64, 70, 81, 107, 130, 173, 217, 263, 267, 301, 381, 387, 423, 427, 462, 500, 528, 538, 569, 624, 643, 647, 711, 750, 816, 832, 847, 855, 882, 954, 963, 983, 991, 1029, 1039, 1056, 1067, 1083, 1119, 1122, 1128, 1183, 1188, 1196, 1212, 1224, 1267, 1286, 1293, 1328, 1335, 1404, 1421, 1447, 1479, 1480, 1490, 1496, 1506, 1513, 1518, 1562, 1627, 1665, 1759, 3022, 3057, 3090, 3139, 3140, 3151, 3157, 3165, 3174, 3196, 3205, 3219, 3239, 3603
Zero-point energy: 149.5 kcal/mol
Entropy at 298.15 K (vibrations below 60 cm^-1 counted as 60): 510.1 J/(mol K)
Rotational constants (GHz): 1.462, 0.274, 0.236

29
C11H14N2O2
H 0.341 5.065 -0.179
O -1.615 -1.387 -1.933
H -1.319 -3.848 -0.047
H -0.706 3.038 -0.198
C 0.028 2.341 0.175
H -2.269 -4.607 -1.933
C 0.711 -1.367 -0.068
H -2.162 -3.563 -3.364
H -3.499 -3.363 -2.237
C 0.840 0.065 0.309
C -0.082 0.994 -0.160
C 2.012 1.843 1.455
C -1.660 -2.546 -1.571
H -0.895 0.651 -0.784
H 0.659 5.963 1.320
O 1.274 4.055 1.375
C -2.440 -3.602 -2.314
N -0.477 -2.074 0.460
H 1.259 -3.403 0.565
N -0.962 -3.016 -0.488
C 0.880 -2.454 0.915
C 1.888 0.505 1.118
H 1.065 -2.211 1.951
C 1.079 2.766 0.986
H 0.943 -1.622 -1.093
H 2.820 2.193 2.081
H -0.667 4.782 1.261
H 2.612 -0.208 1.490
C 0.341 5.011 0.910